**Conformers, computed (isolated molecules, atoms numbered as in the SMILES, hydrogens last, machine-learned potential, ±0.1 kcal/mol)**

O=C(/C=C(\O)[N+](=O)[O-])C[SiH3]:

conformer: shape | energy above the lowest (kcal/mol)
1: O1-C2-C3-C4 0°; C3-C4-O5-H12 0°; C3-C4-N6-O7 -1°; O1-C2-C9-Si10 94°; hydrogen bond O5-H···O1 1.63 Å | 0.00
2: O1-C2-C3-C4 -180°; C3-C4-O5-H12 -180°; C3-C4-N6-O7 0°; O1-C2-C9-Si10 95°; hydrogen bond O5-H···O8 1.86 Å | 4.74
3: O1-C2-C3-C4 180°; C3-C4-O5-H12 -180°; C3-C4-N6-O7 180°; O1-C2-C9-Si10 0°; hydrogen bond O5-H···O7 1.87 Å | 5.94

CC/C=C/CCF:

1: C1-C2-C3-C4 -120°; C3-C4-C5-C6 -115°; C4-C5-C6-F7 -176° | 0.00
2: C1-C2-C3-C4 117°; C3-C4-C5-C6 -116°; C4-C5-C6-F7 -176° | 0.02
3: C1-C2-C3-C4 1°; C3-C4-C5-C6 115°; C4-C5-C6-F7 177° | 0.13
4: C1-C2-C3-C4 0°; C3-C4-C5-C6 6°; C4-C5-C6-F7 -68° | 1.15

CC/C=C\CCF:

1: C1-C2-C3-C4 -107°; C3-C4-C5-C6 -105°; C4-C5-C6-F7 -176° | 0.00
2: C1-C2-C3-C4 -118°; C3-C4-C5-C6 108°; C4-C5-C6-F7 176° | 0.02
3: C1-C2-C3-C4 5°; C3-C4-C5-C6 -101°; C4-C5-C6-F7 -175° | 3.24
4: C1-C2-C3-C4 -101°; C3-C4-C5-C6 2°; C4-C5-C6-F7 -73° | 3.51

C/C(=C/C(C)C)c1ccc([N+](=O)[O-])cc1:

1: C2-C3-C4-C5 -121°; C1-C2-C7-C8 123°; C9-C10-N11-O12 0° | 0.00
2: C2-C3-C4-C5 31°; C1-C2-C7-C8 -101°; C9-C10-N11-O12 0° | 3.46

C/C(=C\C(C)C)c1ccc([N+](=O)[O-])cc1:

1: C2-C3-C4-C5 116°; C1-C2-C7-C8 -32°; C9-C10-N11-O12 179° | 0.00
2: C2-C3-C4-C5 -108°; C1-C2-C7-C8 -31°; C9-C10-N11-O12 178° | 0.04
3: C2-C3-C4-C5 59°; C1-C2-C7-C8 -32°; C9-C10-N11-O12 0° | 3.26
4: C2-C3-C4-C5 -119°; C1-C2-C7-C8 -36°; C9-C10-N11-O12 -180° | 4.35

C#CCc1ccnc(-c2ccc(N)cc2)n1:

1: C2-C3-C4-C5 0°; N7-C8-C9-C10 -179°; C11-C12-N13-H24 -157° | 0.00
2: C2-C3-C4-C5 86°; N7-C8-C9-C10 2°; C11-C12-N13-H24 -26° | 1.54